A relaxed molecule, calculated positions (Å). Atoms in the order of the SMILES, hydrogens last

Positions:
C1 -2.678 1.612 -0.866
O2 -1.873 0.430 -0.798
C3 -1.709 -0.141 0.390
S4 -2.377 0.360 1.789
C5 -0.759 -1.305 0.269
C6 0.660 -0.798 0.198
C7 1.303 -0.601 -1.019
C8 2.599 -0.100 -1.023
N9 3.280 0.211 0.082
C10 2.652 0.020 1.246
C11 1.359 -0.473 1.357
H12 -2.674 1.897 -1.911
H13 -2.243 2.391 -0.243
H14 -3.686 1.398 -0.520
H15 -0.890 -1.948 1.134
H16 -1.001 -1.859 -0.638
H17 0.805 -0.830 -1.950
H18 3.118 0.056 -1.960
H19 3.215 0.278 2.135
H20 0.902 -0.599 2.329

Bonds of each atom but hydrogen, with their lengths:
C1: O2 1.432, H12 1.083, H13 1.088, H14 1.087
O2: C1 1.432, C3 1.328
C3: O2 1.328, S4 1.629, C5 1.507
S4: C3 1.629
C5: C3 1.507, C6 1.509, H15 1.086, H16 1.090
C6: C5 1.509, C7 1.390, C11 1.392
C7: C6 1.390, C8 1.389, H17 1.080
C8: C7 1.389, N9 1.335, H18 1.082
N9: C8 1.335, C10 1.336
C10: N9 1.336, C11 1.388, H19 1.083
C11: C6 1.392, C10 1.388, H20 1.081

Double bond: C3=S4
Aromatic bonds: C6:C7, C6:C11, C7:C8, C8:N9, N9:C10, C10:C11

SMILES: COC(=S)Cc1ccncc1